Calculated acidities (gas phase, 298.15 K, ±2 kJ/mol)

**CCC(=S)CC(N)=O**

ion formed: atom, deprotonation enthalpy (kJ/mol)
CCC(=S)[CH-]C(N)=O: C, 1363
CCC(=S)CC([NH-])=O: N, 1471

**CCC(=S)CCC(C)=O**

CCC(=S)C[CH-]C(C)=O: C, 1478
[CH2-]C(=O)CCC(=S)CC: C, 1509